# Enthalpies of isomers of C9H11FN2O7S2 (computed, isolated molecules, 298.15 K, ±0.013 eV)

| isomer | enthalpy above the lowest of these (eV) |
| --- | --- |
| CS(=O)(=O)c1nc2c(s1)[C@](F)([N+](=O)[O-])C[C@@H](OCCO)O2 | 0.131 |
| CS(=O)(=O)c1nc2c(s1)[C@](F)([N+](=O)[O-])C[C@H](OCCO)O2 | 0.000 |